Computed bond dissociation enthalpies (gas phase, 298.15 K, machine-learned potential, ±0.02 eV)

**C=Cc1csc(C=O)n1**

bond: radicals formed; bond dissociation enthalpy (eV)
C-H: C=Cc1csc([C]=O)n1 + [H]; 4.021
C-C: C=Cc1cs[c]n1 + [CH]=O; 4.208
C-H: C=[C]c1csc(C=O)n1 + [H]; 4.798
C-H: [CH]=Cc1csc(C=O)n1 + [H]; 4.870
C-H: C=Cc1[c]sc(C=O)n1 + [H]; 5.132
C-C: [CH]=C + O=Cc1n[c]cs1; 5.200

**C=Cc1csc(CN)n1**

C-N: [CH2]c1nc(C=C)cs1 + [NH2]; 3.152
C-H: C=Cc1csc([CH]N)n1 + [H]; 3.328
C-C: C=Cc1cs[c]n1 + [CH2]N; 4.173
N-H: C=Cc1csc(C[NH])n1 + [H]; 4.332
C-H: C=[C]c1csc(CN)n1 + [H]; 4.787
C-H: [CH]=Cc1csc(CN)n1 + [H]; 4.881
C-H: C=Cc1[c]sc(CN)n1 + [H]; 5.121
C-C: [CH]=C + NCc1n[c]cs1; 5.187